## Computed bonds broken and formed (isolated molecules, 298.15 K, bond dissociation enthalpies in kcal/mol, machine-learned potential, ±0.5 kcal/mol)

C1OC1C1COO1 + hydrogen chloride (Cl) → ClC1(C2COO2)CO1 + hydrogen ([H][H]); broken C-H in C1OC1C1COO1 102.4, Cl-H in hydrogen chloride (Cl) 103.0; formed C-Cl in ClC1(C2COO2)CO1 89.1, H-H in hydrogen ([H][H]) 104.1; ΔH 205.4 - 193.2 = 12.2 kcal/mol

C=CCC1COO1 + chloromethane (CCl) → methane (C) + C=CCC1OOC1Cl; broken H-C in C=CCC1COO1 96.2, C-Cl in chloromethane (CCl) 83.6; formed H-C in methane (C) 104.7, C-Cl in C=CCC1OOC1Cl 83.4; ΔH 179.8 - 188.1 = -8.3 kcal/mol